Computed enthalpies of homolysis (gas phase, 298.15 K, ±0.5 kcal/mol):

OB(O)n1nnc(O)n1

| bond | radicals formed | enthalpy of homolysis (kcal/mol) |
| --- | --- | --- |
| B-O | hydroxyl radical ([OH]) + O[B]n1nnc(O)n1 | 152.3 |
| B-N | O[B]O + OC1=N[N]N=N1 | 125.0 |
| C-O | OB(O)n1n[c]nn1 + hydroxyl radical ([OH]) | 120.8 |
| O-H | [O]B(O)n1nnc(O)n1 + hydrogen atom ([H]) | 121.1 |
| O-H | [O]c1nnn(B(O)O)n1 + hydrogen atom ([H]) | 93.4 |

OC(CS)c1cnsn1

| bond | radicals formed | enthalpy of homolysis (kcal/mol) |
| --- | --- | --- |
| C-O | hydroxyl radical ([OH]) + SC[CH]c1cnsn1 | 87.0 |
| C-C | O[CH]c1cnsn1 + [CH2]S | 68.1 |
| C-S | [CH2]C(O)c1cnsn1 + sulfanyl radical ([SH]) | 78.3 |
| C-C | O[CH]CS + [c]1cnsn1 | 101.2 |
| O-H | [O]C(CS)c1cnsn1 + hydrogen atom ([H]) | 109.4 |
| C-H | O[C](CS)c1cnsn1 + hydrogen atom ([H]) | 81.7 |
| C-H | OC([CH]S)c1cnsn1 + hydrogen atom ([H]) | 95.9 |
| S-H | OC(C[S])c1cnsn1 + hydrogen atom ([H]) | 88.0 |
| C-H | OC(CS)c1[c]nsn1 + hydrogen atom ([H]) | 114.1 |

OC(F)(F)c1nnon1

| bond | radicals formed | enthalpy of homolysis (kcal/mol) |
| --- | --- | --- |
| C-O | hydroxyl radical ([OH]) + F[C](F)c1nnon1 | 104.8 |
| C-F | O[C](F)c1nnon1 + fluorine atom ([F]) | 114.9 |
| C-C | O[C](F)F + [c]1nnon1 | 111.4 |
| O-H | [O]C(F)(F)c1nnon1 + hydrogen atom ([H]) | 117.0 |

OC(S)Cc1cnoc1

| bond | radicals formed | enthalpy of homolysis (kcal/mol) |
| --- | --- | --- |
| C-O | hydroxyl radical ([OH]) + S[CH]Cc1cnoc1 | 92.0 |
| C-S | O[CH]Cc1cnoc1 + sulfanyl radical ([SH]) | 73.5 |
| C-C | O[CH]S + [CH2]c1cnoc1 | 75.3 |
| C-C | [CH2]C(O)S + [c]1cnoc1 | 112.0 |
| O-H | [O]C(S)Cc1cnoc1 + hydrogen atom ([H]) | 104.6 |
| C-H | O[C](S)Cc1cnoc1 + hydrogen atom ([H]) | 92.9 |
| S-H | OC([S])Cc1cnoc1 + hydrogen atom ([H]) | 88.6 |
| C-H | OC(S)[CH]c1cnoc1 + hydrogen atom ([H]) | 92.5 |
| C-H | OC(S)Cc1[c]noc1 + hydrogen atom ([H]) | 117.6 |
| C-H | OC(S)Cc1[c]onc1 + hydrogen atom ([H]) | 118.7 |

OC1(C(F)F)CCC1

| bond | radicals formed | enthalpy of homolysis (kcal/mol) |
| --- | --- | --- |
| C-O | hydroxyl radical ([OH]) + FC(F)[C]1CCC1 | 99.6 |
| C-C | O[C]1CCC1 + F[CH]F | 93.6 |
| C-F | OC1([CH]F)CCC1 + fluorine atom ([F]) | 121.6 |
| O-H | [O]C1(C(F)F)CCC1 + hydrogen atom ([H]) | 105.5 |
| C-H | OC1([C](F)F)CCC1 + hydrogen atom ([H]) | 102.7 |
| C-H | OC1(C(F)F)[CH]CC1 + hydrogen atom ([H]) | 102.1 |
| C-H | OC1(C(F)F)C[CH]C1 + hydrogen atom ([H]) | 100.7 |

OC1CC(C(F)(F)F)C1

| bond | radicals formed | enthalpy of homolysis (kcal/mol) |
| --- | --- | --- |
| C-O | hydroxyl radical ([OH]) + FC(F)(F)C1C[CH]C1 | 97.5 |
| C-C | OC1C[CH]C1 + F[C](F)F | 102.8 |
| C-F | OC1CC([C](F)F)C1 + fluorine atom ([F]) | 127.3 |
| O-H | [O]C1CC(C(F)(F)F)C1 + hydrogen atom ([H]) | 105.0 |
| C-H | O[C]1CC(C(F)(F)F)C1 + hydrogen atom ([H]) | 96.2 |
| C-H | OC1[CH]C(C(F)(F)F)C1 + hydrogen atom ([H]) | 102.1 |
| C-H | OC1C[C](C(F)(F)F)C1 + hydrogen atom ([H]) | 102.6 |